# Calculated reaction thermochemistry (isolated molecules, 298.15 K, machine-learned potential, ±0.6 kcal/mol)

reaction: ΔH (kcal/mol); ΔG (kcal/mol)
CN(C=O)CCCl + OO (hydrogen peroxide) ⇌ CN(CCCl)C(=O)O + O (water): -82.0; -81.0
CN(C=O)CCCl + ClCl (chlorine) ⇌ CN(C=O)CC(Cl)Cl + Cl (hydrogen chloride): -27.2; -26.5
CN(C=O)CCCl + O (water) ⇌ CNCCCl + O=CO (formic acid): 8.4; 7.1
CN(C=O)CCCl + C (methane) ⇌ CCN(C)C=O + CCl (chloromethane): 4.6; 2.8
CN(C=O)CCCl ⇌ C=CN(C)C=O + Cl (hydrogen chloride): 9.9; -0.3
CN(C=O)CCCl + C (methane) ⇌ CCCl (chloroethane) + CN(C)C=O (N,N-dimethylformamide): 3.9; 1.3
CN(C=O)CCCl + O (water) ⇌ CN(C=O)CCO + Cl (hydrogen chloride): 5.1; 5.9
CN(C=O)CCCl + ClCl (chlorine) ⇌ O=CN(CCl)CCCl + Cl (hydrogen chloride): -30.1; -29.5
COc1onnc1O + ClCl (chlorine) ⇌ Oc1nnoc1OCCl + Cl (hydrogen chloride): -28.4; -27.5
CC1COCCC1Cl ⇌ CC1C=CCOC1 + Cl (hydrogen chloride): 17.5; 6.4
CC1COCCC1Cl + ClCl (chlorine) ⇌ CC1COC(Cl)CC1Cl + Cl (hydrogen chloride): -29.6; -28.9
CC1COCCC1Cl + O (water) ⇌ CC1COCCC1O + Cl (hydrogen chloride): 5.7; 6.1
CC1COCCC1Cl + ClCl (chlorine) ⇌ CC1(Cl)COCCC1Cl + Cl (hydrogen chloride): -30.4; -29.4
CC1COCCC1Cl ⇌ CC1=CCCOC1 + Cl (hydrogen chloride): 15.4; 4.2
C#Cc1ccccc1S + O[N+](=O)[O-] (nitric acid) ⇌ C#Cc1cc([N+](=O)[O-])ccc1S + O (water): -29.8; -28.4
C#Cc1ccccc1S + [H][H] (hydrogen) ⇌ C=Cc1ccccc1S: -39.2; -30.4
C#Cc1ccccc1S + O[N+](=O)[O-] (nitric acid) ⇌ C#Cc1cccc([N+](=O)[O-])c1S + O (water): -26.5; -24.5
C#Cc1ccccc1S + ClCl (chlorine) ⇌ C#Cc1cccc(Cl)c1S + Cl (hydrogen chloride): -28.6; -27.8
C#Cc1ccccc1S + ClCl (chlorine) ⇌ C#Cc1c(S)cccc1Cl + Cl (hydrogen chloride): -28.0; -27.5
C#Cc1ccccc1S + C (methane) ⇌ C#C (acetylene) + Cc1ccccc1S: 8.8; 8.7
CSCC(C)CC(C)=O + [H][H] (hydrogen) ⇌ CSCC(C)CC(C)O: -10.5; -2.4
CSCC(C)CC(C)=O + OO (hydrogen peroxide) ⇌ CC(=O)CC(C)CS(C)=O + O (water): -51.2; -50.2
CSCC(C)CC(C)=O + NO (hydroxylamine) ⇌ CSCC(C)CC(C)=NO + O (water): -9.2; -7.7
CSCC(C)CC(C)=O + CN (methylamine) ⇌ CN=C(C)CC(C)CSC + O (water): 2.3; 2.3
CSCC(C)CC(C)=O + ClCl (chlorine) ⇌ CSCC(C)(Cl)CC(C)=O + Cl (hydrogen chloride): -30.3; -29.8
CSCC(C)CC(C)=O + C (methane) ⇌ CC=O (acetaldehyde) + CCC(C)CSC: 12.0; 8.8
CSCC(C)CC(C)=O + O (water) ⇌ CSCC(C)CC(C)(O)O: -1.8; 9.7
CSCC(C)CC(C)=O + C (methane) ⇌ CCCC(C)=O + CCSC: 6.3; 2.7
O=CCOC(=O)CBr + O (water) ⇌ O=C(O)CBr + O=CCO: 1.4; 0.0
O=CCOC(=O)CBr + Cl (hydrogen chloride) ⇌ O=CCOC(=O)CCl + Br (hydrogen bromide): 2.8; 2.7
O=CCOC(=O)CBr + C#N (hydrogen cyanide) ⇌ N#CC(O)COC(=O)CBr: -14.5; -3.4
O=CCOC(=O)CBr + CO (methanol) ⇌ COC(O)COC(=O)CBr: -14.5; -1.3
O=CCOC(=O)CBr + ClCl (chlorine) ⇌ O=CC(Cl)OC(=O)CBr + Cl (hydrogen chloride): -26.0; -25.8
O=CCOC(=O)CBr + OO (hydrogen peroxide) ⇌ O=C(O)COC(=O)CBr + O (water): -88.2; -86.8
O=CCOC(=O)CBr + N (ammonia) ⇌ NCC(=O)OCC=O + Br (hydrogen bromide): 0.2; 0.5
O=CCOC(=O)CBr + CN (methylamine) ⇌ CN=CCOC(=O)CBr + O (water): -5.6; -4.1